Bonds broken and formed (calculated, gas phase, 298.15 K, bond dissociation enthalpies in kJ/mol, ±2 kJ/mol)

CCC(O)C(=O)CO + water, O → OCO + CCC(O)C=O; broken C-C in CCC(O)C(=O)CO 350.6, O-H in water, O 496.4; formed C-O in OCO 412.8, C-H in CCC(O)C=O 382.0; ΔH 847.0 - 794.8 = 52.2 kJ/mol

CS(=O)(=O)CC=Cc1cccc(CO)c1 + hydrogen chloride, Cl → OCCl + CS(=O)(=O)CC=Cc1ccccc1; broken C-C in CS(=O)(=O)CC=Cc1cccc(CO)c1 415.5, Cl-H in hydrogen chloride, Cl 431.1; formed C-Cl in OCCl 348.1, C-H in CS(=O)(=O)CC=Cc1ccccc1 472.1; ΔH 846.6 - 820.2 = 26.4 kJ/mol

C#CCCC(O)(O)Br + hydrogen chloride, Cl → OC(O)(Br)CCl + propyne, C#CC; broken C-C in C#CCCC(O)(O)Br 329.9, Cl-H in hydrogen chloride, Cl 431.1; formed C-Cl in OC(O)(Br)CCl 348.4, C-H in propyne, C#CC 382.9; ΔH 761.0 - 731.3 = 29.7 kJ/mol